Enthalpies of homolysis, calculated (gas phase, 298.15 K, from a machine-learned potential, ±2 kJ/mol)

C=CCOC=C[SiH3]:

| bond | radicals formed | enthalpy of homolysis (kJ/mol) |
| --- | --- | --- |
| C-O | allyl radical ([CH2]C=C) + [O]C=C[SiH3] | 216 |
| C-H | C=C[CH]OC=C[SiH3] + hydrogen atom ([H]) | 348 |
| Si-H | C=CCOC=C[SiH2] + hydrogen atom ([H]) | 379 |
| C-C | vinyl radical ([CH]=C) + [CH2]OC=C[SiH3] | 414 |
| C-O | C=CC[O] + [CH]=C[SiH3] | 422 |
| C-Si | [CH]=COCC=C + [SiH3] | 423 |
| C-H | C=CCOC=[C][SiH3] + hydrogen atom ([H]) | 442 |
| C-H | C=CCO[C]=C[SiH3] + hydrogen atom ([H]) | 453 |
| C-H | C=[C]COC=C[SiH3] + hydrogen atom ([H]) | 457 |
| C-H | [CH]=CCOC=C[SiH3] + hydrogen atom ([H]) | 467 |

C=COC(C#N)C=C:

| bond | radicals formed | enthalpy of homolysis (kJ/mol) |
| --- | --- | --- |
| C-O | C=C[O] + C=C[CH]C#N | 177 |
| C-H | C=CO[C](C#N)C=C + hydrogen atom ([H]) | 328 |
| C-C | C=CO[CH]C#N + vinyl radical ([CH]=C) | 378 |
| C-C | C=C[CH]OC=C + [C]#N | 413 |
| C-O | vinyl radical ([CH]=C) + C=CC([O])C#N | 427 |
| C-H | C=[C]OC(C#N)C=C + hydrogen atom ([H]) | 464 |
| C-H | C=[C]C(C#N)OC=C + hydrogen atom ([H]) | 466 |
| C-H | [CH]=CC(C#N)OC=C + hydrogen atom ([H]) | 470 |
| C-H | [CH]=COC(C#N)C=C + hydrogen atom ([H]) | 471 |

C=COC(C=C)C(=O)O:

| bond | radicals formed | enthalpy of homolysis (kJ/mol) |
| --- | --- | --- |
| C-O | C=C[O] + C=C[CH]C(=O)O | 183 |
| C-C | C=C[CH]OC=C + O=[C]O | 303 |
| C-H | C=CO[C](C=C)C(=O)O + hydrogen atom ([H]) | 328 |
| C-C | C=CO[CH]C(=O)O + vinyl radical ([CH]=C) | 377 |
| C-O | vinyl radical ([CH]=C) + C=CC([O])C(=O)O | 421 |
| C-O | C=COC([C]=O)C=C + hydroxyl radical ([OH]) | 451 |
| C-H | C=[C]OC(C=C)C(=O)O + hydrogen atom ([H]) | 462 |
| O-H | C=COC(C=C)C([O])=O + hydrogen atom ([H]) | 462 |
| C-H | C=[C]C(OC=C)C(=O)O + hydrogen atom ([H]) | 466 |
| C-H | [CH]=CC(OC=C)C(=O)O + hydrogen atom ([H]) | 468 |
| C-H | [CH]=COC(C=C)C(=O)O + hydrogen atom ([H]) | 472 |

C=COC(C=C)C(C)=O:

| bond | radicals formed | enthalpy of homolysis (kJ/mol) |
| --- | --- | --- |
| C-O | C=C[O] + C=C[CH]C(C)=O | 194 |
| C-C | C=C[CH]OC=C + acetyl radical (C[C]=O) | 278 |
| C-H | C=CO[C](C=C)C(C)=O + hydrogen atom ([H]) | 332 |
| C-C | C=COC([C]=O)C=C + methyl radical ([CH3]) | 361 |
| C-C | C=CO[CH]C(C)=O + vinyl radical ([CH]=C) | 371 |
| C-H | [CH2]C(=O)C(C=C)OC=C + hydrogen atom ([H]) | 403 |
| C-O | vinyl radical ([CH]=C) + C=CC([O])C(C)=O | 419 |
| C-H | C=[C]C(OC=C)C(C)=O + hydrogen atom ([H]) | 461 |
| C-H | C=[C]OC(C=C)C(C)=O + hydrogen atom ([H]) | 462 |
| C-H | [CH]=CC(OC=C)C(C)=O + hydrogen atom ([H]) | 469 |
| C-H | [CH]=COC(C=C)C(C)=O + hydrogen atom ([H]) | 474 |

C=COC(C=C)C(C)C:

| bond | radicals formed | enthalpy of homolysis (kJ/mol) |
| --- | --- | --- |
| C-O | C=C[O] + C=C[CH]C(C)C | 218 |
| C-C | C=C[CH]OC=C + isopropyl radical (C[CH]C) | 301 |
| C-H | C=CO[C](C=C)C(C)C + hydrogen atom ([H]) | 349 |
| C-C | C=COC([CH]C)C=C + methyl radical ([CH3]) | 371 |
| C-H | C=COC(C=C)[C](C)C + hydrogen atom ([H]) | 404 |
| C-C | C=CO[CH]C(C)C + vinyl radical ([CH]=C) | 408 |
| C-O | vinyl radical ([CH]=C) + C=CC([O])C(C)C | 422 |
| C-H | [CH2]C(C)C(C=C)OC=C + hydrogen atom ([H]) | 427 |
| C-H | C=[C]C(OC=C)C(C)C + hydrogen atom ([H]) | 454 |
| C-H | C=[C]OC(C=C)C(C)C + hydrogen atom ([H]) | 455 |
| C-H | [CH]=CC(OC=C)C(C)C + hydrogen atom ([H]) | 464 |
| C-H | [CH]=COC(C=C)C(C)C + hydrogen atom ([H]) | 474 |

C=COC(C=C)C1CC1:

| bond | radicals formed | enthalpy of homolysis (kJ/mol) |
| --- | --- | --- |
| C-O | C=C[O] + C=C[CH]C1CC1 | 209 |
| C-H | C=CO[C](C=C)C1CC1 + hydrogen atom ([H]) | 344 |
| C-C | C=C[CH]OC=C + [CH]1CC1 | 345 |
| C-C | C=CO[CH]C1CC1 + vinyl radical ([CH]=C) | 401 |
| C-O | vinyl radical ([CH]=C) + C=CC([O])C1CC1 | 422 |
| C-H | C=COC(C=C)[C]1CC1 + hydrogen atom ([H]) | 449 |
| C-H | C=[C]OC(C=C)C1CC1 + hydrogen atom ([H]) | 455 |
| C-H | C=[C]C(OC=C)C1CC1 + hydrogen atom ([H]) | 456 |
| C-H | C=COC(C=C)C1[CH]C1 + hydrogen atom ([H]) | 457 |
| C-H | [CH]=CC(OC=C)C1CC1 + hydrogen atom ([H]) | 466 |
| C-H | [CH]=COC(C=C)C1CC1 + hydrogen atom ([H]) | 472 |